# Geometry and vibrations (calculated, isolated molecules, Å, at the energy minimum)

## NS(=O)(=O)c1ccc2[nH]ncc2c1, C7H7N3O2S

Harmonic vibrations (cm^-1): 30, 85, 155, 166, 215, 244, 274, 337, 386, 407, 428, 442, 471, 515, 552, 592, 620, 649, 672, 721, 764, 796, 816, 864, 884, 932, 946, 954, 968, 1092, 1096, 1108, 1161, 1188, 1226, 1263, 1300, 1314, 1382, 1407, 1427, 1469, 1494, 1537, 1591, 1627, 1666, 3199, 3214, 3215, 3259, 3533, 3648, 3691
Zero-point energy: 91.5 kcal/mol
Entropy at 298.15 K (vibrations below 60 cm^-1 counted as 60): 428.0 J/(mol K)
Rotational constants (GHz): 2.032, 0.419, 0.373

20
NS(=O)(=O)c1ccc2[nH]ncc2c1 C7H7N3O2S
C 0.4064 -0.2102 -1.3355
N 1.5883 -2.9257 0.0610
O 3.1680 -1.1717 -0.6031
H 0.4573 0.1010 2.0721
O 2.4231 -1.2991 1.7757
C 0.1279 0.2464 1.0537
H -2.9041 2.4417 -1.3947
H 1.3561 -3.4233 0.9085
H 0.9734 -0.7169 -2.1030
C -1.8707 1.8922 1.4457
C -0.9532 1.0767 0.7237
H -1.9392 2.0579 2.5067
H -0.9408 0.7380 -2.7064
S 2.1579 -1.4130 0.3771
H 2.2444 -3.4298 -0.5183
N -2.7175 2.4912 0.6334
N -2.3818 2.0889 -0.6158
C -1.3258 1.2385 -0.6230
C 0.7821 -0.3818 0.0173
C -0.6518 0.5989 -1.6750

## NC/C(=N/[C@H]1CC[C@H]1Cl)c1ncncc1NO, C10H14ClN5O

Harmonic vibrations (cm^-1): 28, 52, 60, 80, 129, 142, 153, 157, 191, 228, 240, 283, 309, 318, 341, 350, 398, 409, 459, 480, 543, 596, 619, 633, 679, 692, 716, 740, 784, 805, 817, 894, 908, 916, 920, 929, 943, 970, 984, 1016, 1025, 1039, 1046, 1067, 1105, 1119, 1147, 1160, 1194, 1196, 1208, 1235, 1239, 1251, 1271, 1272, 1293, 1299, 1306, 1336, 1351, 1426, 1434, 1442, 1479, 1499, 1500, 1506, 1584, 1599, 1620, 1640, 1718, 3032, 3057, 3072, 3077, 3115, 3133, 3141, 3151, 3151, 3198, 3328, 3485, 3531, 3581
Zero-point energy: 156.6 kcal/mol
Entropy at 298.15 K (vibrations below 60 cm^-1 counted as 60): 524.6 J/(mol K)
Rotational constants (GHz): 0.637, 0.341, 0.275

31
NC/C(=N/[C@H]1CC[C@H]1Cl)c1ncncc1NO C10H14ClN5O
H 3.7304 1.2824 -1.1160
H -3.1462 2.5948 0.2939
C -1.3434 -1.4538 -0.8610
N -2.0968 -0.5546 -1.6282
H 3.0597 2.2482 1.5669
H 4.1020 0.3283 0.3400
C 3.3183 0.8467 -0.2111
N 0.1824 1.0682 1.1872
H -1.7109 -3.1722 -2.1041
C 2.5532 1.8032 0.7173
H -1.5213 2.7580 0.4204
H -2.3542 -0.9677 -2.5148
C -0.7947 0.3329 0.8483
Cl 1.8241 3.1444 -0.2054
N -0.5915 -3.6857 -0.4493
H 1.4268 0.3017 -1.1799
N -0.0266 -1.9385 1.0654
H -1.7657 1.3060 -1.3860
H 0.5369 -3.9071 1.2585
H 2.1485 -1.0900 -0.3315
C -0.7066 -1.0605 0.3216
N -2.2643 2.1192 0.1574
C -0.0077 -3.2020 0.6461
C 2.0386 -0.0097 -0.3340
H 1.8820 0.0951 1.8415
O -1.3513 0.6135 -1.9516
H -2.9461 0.2296 0.7264
C 1.5424 0.6626 0.9723
H -2.2992 1.1708 2.0839
C -2.1747 0.9366 1.0239
C -1.2442 -2.8004 -1.1981

## NC/C(=N\[C@H]1CC[C@H]1Cl)c1ncncc1NO, C10H14ClN5O

Harmonic vibrations (cm^-1): 24, 45, 52, 57, 78, 111, 137, 156, 199, 216, 232, 264, 298, 301, 312, 332, 342, 389, 434, 458, 499, 547, 579, 615, 629, 648, 711, 736, 742, 804, 813, 859, 871, 903, 910, 926, 933, 940, 980, 997, 1023, 1041, 1049, 1073, 1091, 1106, 1144, 1168, 1179, 1204, 1230, 1243, 1248, 1257, 1266, 1286, 1307, 1314, 1346, 1348, 1376, 1395, 1417, 1435, 1456, 1480, 1493, 1498, 1513, 1588, 1614, 1659, 1687, 3040, 3074, 3082, 3086, 3106, 3117, 3138, 3154, 3196, 3217, 3446, 3492, 3578, 3820
Zero-point energy: 156.1 kcal/mol
Entropy at 298.15 K (vibrations below 60 cm^-1 counted as 60): 541.9 J/(mol K)
Rotational constants (GHz): 0.608, 0.312, 0.230

31
NC/C(=N\[C@H]1CC[C@H]1Cl)c1ncncc1NO C10H14ClN5O
N -2.0129 0.0680 2.0416
C -0.2182 0.5212 0.5370
C -2.6024 -2.3724 1.0334
C 3.0726 -0.1528 -1.6402
H -0.8791 -3.9754 -1.2148
H -2.8692 -3.3404 0.6374
H -1.9651 2.4620 1.0993
C -2.9965 -0.6939 2.4951
O -1.4453 -3.2020 -1.2724
H 2.7714 -1.1499 -1.3273
N -3.3315 -1.9015 2.0371
C -0.0521 1.8265 1.2817
H 2.3072 1.3304 -3.0485
N -1.0515 2.7830 0.8010
C -1.5266 -1.6681 0.4734
H -3.5862 -0.2991 3.3106
C -1.2637 -0.4014 1.0321
H 2.8618 0.5189 0.5097
C 1.9418 0.5267 -2.4154
C 2.8148 0.8767 -0.5154
H -0.3185 -1.5347 -1.1307
H 0.9387 2.2267 1.0746
H 0.9951 2.1095 -1.1333
N -0.7419 -2.2287 -0.5194
H 3.4231 1.7720 -0.6250
H -0.1218 1.6201 2.3516
H -0.9033 3.6785 1.2481
Cl 0.8838 -0.4820 -3.4177
H 4.0521 -0.1862 -2.1082
C 1.3847 1.0931 -1.0902
N 0.4389 0.1750 -0.5052